**Calculated bond strengths (gas phase, 298.15 K, from a machine-learned potential, ±0.6 kcal/mol)**

CC(C)(C)COc1cccc(C(C)(C)C)c1

| bond | radicals formed | bond dissociation enthalpy (kcal/mol) |
| --- | --- | --- |
| C-O | [CH2]C(C)(C)C + CC(C)(C)c1cccc([O])c1 | 68.1 |
| C-C | C[C](C)c1cccc(OCC(C)(C)C)c1 + methyl radical ([CH3]) | 76.4 |
| C-C | tert-butyl radical (C[C](C)C) + [CH2]Oc1cccc(C(C)(C)C)c1 | 86.2 |
| C-C | methyl radical ([CH3]) + C[C](C)COc1cccc(C(C)(C)C)c1 | 88.7 |
| C-H | CC(C)(C)[CH]Oc1cccc(C(C)(C)C)c1 + hydrogen atom ([H]) | 96.9 |
| C-C | CC(C)(C)COc1c[c]ccc1 + tert-butyl radical (C[C](C)C) | 98.2 |
| C-O | CC(C)(C)C[O] + CC(C)(C)c1c[c]ccc1 | 101.4 |
| C-H | [CH2]C(C)(C)c1cccc(OCC(C)(C)C)c1 + hydrogen atom ([H]) | 102.3 |
| C-H | [CH2]C(C)(C)COc1cccc(C(C)(C)C)c1 + hydrogen atom ([H]) | 102.6 |
| C-H | CC(C)(C)COc1[c]c(C(C)(C)C)ccc1 + hydrogen atom ([H]) | 111.3 |
| C-H | CC(C)(C)COc1c[c]cc(C(C)(C)C)c1 + hydrogen atom ([H]) | 112.1 |
| C-H | CC(C)(C)COc1cc[c]c(C(C)(C)C)c1 + hydrogen atom ([H]) | 112.3 |
| C-H | CC(C)(C)COc1[c]ccc(C(C)(C)C)c1 + hydrogen atom ([H]) | 113.0 |

CC(=O)ON1CCC(C(C)(C)C)C1

| bond | radicals formed | bond dissociation enthalpy (kcal/mol) |
| --- | --- | --- |
| N-O | CC([O])=O + CC(C)(C)C1CC[N]C1 | 51.6 |
| C-O | acetyl radical (C[C]=O) + CC(C)(C)C1CCN([O])C1 | 64.4 |
| C-C | CC(=O)ON1C[CH]CC1 + tert-butyl radical (C[C](C)C) | 83.5 |
| C-C | C[C](C)C1CCN(OC(C)=O)C1 + methyl radical ([CH3]) | 86.2 |
| C-C | methyl radical ([CH3]) + CC(C)(C)C1CCN(O[C]=O)C1 | 91.0 |
| C-H | CC(=O)ON1[CH]C(C(C)(C)C)CC1 + hydrogen atom ([H]) | 92.8 |
| C-H | CC(=O)ON1[CH]CC(C(C)(C)C)C1 + hydrogen atom ([H]) | 92.9 |
| C-H | CC(=O)ON1CC[C](C(C)(C)C)C1 + hydrogen atom ([H]) | 95.4 |
| C-H | CC(=O)ON1C[CH]C(C(C)(C)C)C1 + hydrogen atom ([H]) | 97.6 |
| C-H | [CH2]C(=O)ON1CCC(C(C)(C)C)C1 + hydrogen atom ([H]) | 98.3 |
| C-H | [CH2]C(C)(C)C1CCN(OC(C)=O)C1 + hydrogen atom ([H]) | 101.6 |

CC(=O)Nc1c[nH]c2cc(N)ccc12

| bond | radicals formed | bond dissociation enthalpy (kcal/mol) |
| --- | --- | --- |
| C-N | acetyl radical (C[C]=O) + [NH]c1c[nH]c2cc(N)ccc12 | 78.5 |
| N-H | CC(=O)NC1=C[N]c2cc(N)ccc21 + hydrogen atom ([H]) | 83.6 |
| N-H | CC(=O)Nc1c[nH]c2cc([NH])ccc12 + hydrogen atom ([H]) | 87.5 |
| N-H | CC(=O)[N]c1c[nH]c2cc(N)ccc12 + hydrogen atom ([H]) | 87.6 |
| C-C | methyl radical ([CH3]) + Nc1ccc2c(N[C]=O)c[nH]c2c1 | 88.8 |
| C-H | [CH2]C(=O)Nc1c[nH]c2cc(N)ccc12 + hydrogen atom ([H]) | 97.3 |
| C-N | CC(=O)Nc1c[nH]c2c[c]ccc12 + amino radical ([NH2]) | 103.3 |
| C-H | CC(=O)Nc1c[nH]c2cc(N)c[c]c12 + hydrogen atom ([H]) | 112.3 |
| C-H | CC(=O)Nc1c[nH]c2cc(N)[c]cc12 + hydrogen atom ([H]) | 113.8 |
| C-H | CC(=O)Nc1[c][nH]c2cc(N)ccc12 + hydrogen atom ([H]) | 113.9 |
| C-H | CC(=O)Nc1c[nH]c2[c]c(N)ccc12 + hydrogen atom ([H]) | 114.5 |
| C-N | CC([NH])=O + Nc1ccc2[c]c[nH]c2c1 | 116.2 |